**Computed bond dissociation enthalpy by substituent (isolated molecules, 298.15 K, ±0.02 eV)**

substituent	molecule	product	bond dissociation enthalpy (eV)
bromo	BrCCCCCc1ccccc1	BrCCC[CH]Cc1ccccc1 + [H]	4.301
tert-butyl	CC(C)(C)CCCCCc1ccccc1	CC(C)(C)CCC[CH]Cc1ccccc1 + [H]	4.259
benzyl	c1ccc(CCCCCCc2ccccc2)cc1	[CH](CCCCc1ccccc1)Cc1ccccc1 + [H]	4.282
phosphonooxy	O=P(O)(O)OCCCCCc1ccccc1	O=P(O)(O)OCCC[CH]Cc1ccccc1 + [H]	4.285
methoxycarbonyl	COC(=O)CCCCCc1ccccc1	COC(=O)CCC[CH]Cc1ccccc1 + [H]	4.296
phenyl	c1ccc(CCCCCc2ccccc2)cc1	[CH](CCCc1ccccc1)Cc1ccccc1 + [H]	4.208
cyano	N#CCCCCCc1ccccc1	N#CCCC[CH]Cc1ccccc1 + [H]	4.278
nitro	O=[N+]([O-])CCCCCc1ccccc1	O=[N+]([O-])CCC[CH]Cc1ccccc1 + [H]	4.312
ethynyl	C#CCCCCCc1ccccc1	C#CCCC[CH]Cc1ccccc1 + [H]	4.312
vinyl	C=CCCCCCc1ccccc1	C=CCCC[CH]Cc1ccccc1 + [H]	4.236
methylsulfonyl	CS(=O)(=O)CCCCCc1ccccc1	CS(=O)(=O)CCC[CH]Cc1ccccc1 + [H]	4.256
isopropyl	CC(C)CCCCCc1ccccc1	CC(C)CCC[CH]Cc1ccccc1 + [H]	4.295

substituent	molecule	product	bond dissociation enthalpy (eV)
chloro	CN(C)CCCCCl	[CH2]N(C)C + [CH2]CCCl	3.557
trifluoromethyl	CN(C)CCCCC(F)(F)F	[CH2]N(C)C + [CH2]CCC(F)(F)F	3.528
phenyl	CN(C)CCCCc1ccccc1	[CH2]N(C)C + [CH2]CCc1ccccc1	3.529
cyclopropyl	CN(C)CCCCC1CC1	[CH2]N(C)C + [CH2]CCC1CC1	3.501
ethynyl	C#CCCCCN(C)C	C#CCC[CH2] + [CH2]N(C)C	3.524
bromo	CN(C)CCCCBr	[CH2]N(C)C + [CH2]CCBr	3.559
methyl	CCCCCN(C)C	[CH2]CCC + [CH2]N(C)C	3.493
hydroxy	CN(C)CCCCO	[CH2]N(C)C + [CH2]CCO	3.665
tert-butyl	CN(C)CCCCC(C)(C)C	[CH2]N(C)C + [CH2]CCC(C)(C)C	3.508
benzyl	CN(C)CCCCCc1ccccc1	[CH2]N(C)C + [CH2]CCCc1ccccc1	3.496
mercapto	CN(C)CCCCS	[CH2]N(C)C + [CH2]CCS	3.502
dimethylamino	CN(C)CCCCN(C)C	[CH2]N(C)C + [CH2]CCN(C)C	3.507

substituent	molecule	product	bond dissociation enthalpy (eV)
4-cyanophenyl	N#Cc1ccc(CPB(O)O)cc1	[CH2]c1ccc(C#N)cc1 + OB(O)[PH]	2.534
fluoro	OB(O)PCF	OB(O)[PH] + [CH2]F	3.132
isopropenyl	C=C(C)CPB(O)O	[CH2]C(=C)C + OB(O)[PH]	2.553
trimethylsilyl	C[Si](C)(C)CPB(O)O	[CH2][Si](C)(C)C + OB(O)[PH]	3.126
fluoromethyl	OB(O)PCCF	OB(O)[PH] + [CH2]CF	3.168
H	CPB(O)O	[CH3] + OB(O)[PH]	3.136